## Conformers (computed, gas phase, atoms numbered as in the SMILES, hydrogens last, from a machine-learned potential, ±0.4 kJ/mol)

### CO/C=C(/SC)C1CC1

{"conformer": "1", "shape": "C1-O2-C3-C4 -176°; C3-C4-S5-C6 124°; C3-C4-C7-C8 60°", "delta_e_kj_per_mol": 0.0}
{"conformer": "2", "shape": "C1-O2-C3-C4 177°; C3-C4-S5-C6 122°; C3-C4-C7-C8 -100°", "delta_e_kj_per_mol": 0.5}
{"conformer": "3", "shape": "C1-O2-C3-C4 22°; C3-C4-S5-C6 122°; C3-C4-C7-C8 151°", "delta_e_kj_per_mol": 12.5}

### CO/C=C(\SC)C1CC1

{"conformer": "1", "shape": "C1-O2-C3-C4 -165°; C3-C4-S5-C6 -48°; C3-C4-C7-C8 -32°", "delta_e_kj_per_mol": 0.0}
{"conformer": "2", "shape": "C1-O2-C3-C4 160°; C3-C4-S5-C6 -157°; C3-C4-C7-C8 -33°", "delta_e_kj_per_mol": 0.9}
{"conformer": "3", "shape": "C1-O2-C3-C4 -179°; C3-C4-S5-C6 -56°; C3-C4-C7-C8 105°", "delta_e_kj_per_mol": 4.0}
{"conformer": "4", "shape": "C1-O2-C3-C4 -12°; C3-C4-S5-C6 138°; C3-C4-C7-C8 114°", "delta_e_kj_per_mol": 11.3}
{"conformer": "5", "shape": "C1-O2-C3-C4 -20°; C3-C4-S5-C6 -86°; C3-C4-C7-C8 101°", "delta_e_kj_per_mol": 15.3}

### CO/C=C(\c1ccc(N)cc1)C1CC1

{"conformer": "1", "shape": "C1-O2-C3-C4 -179°; C3-C4-C5-C6 -179°; C7-C8-N9-H21 28°; C3-C4-C12-C13 -34°", "delta_e_kj_per_mol": 0.0}
{"conformer": "2", "shape": "C1-O2-C3-C4 -163°; C3-C4-C5-C6 -17°; C7-C8-N9-H21 -155°; C3-C4-C12-C13 -26°", "delta_e_kj_per_mol": 0.1}
{"conformer": "3", "shape": "C1-O2-C3-C4 -170°; C3-C4-C5-C6 -90°; C7-C8-N9-H21 27°; C3-C4-C12-C13 -145°", "delta_e_kj_per_mol": 6.3}
{"conformer": "4", "shape": "C1-O2-C3-C4 -166°; C3-C4-C5-C6 -90°; C7-C8-N9-H21 -28°; C3-C4-C12-C13 145°", "delta_e_kj_per_mol": 6.6}
{"conformer": "5", "shape": "C1-O2-C3-C4 17°; C3-C4-C5-C6 -110°; C7-C8-N9-H21 -28°; C3-C4-C12-C13 -104°", "delta_e_kj_per_mol": 13.9}

### COC/C(=C/C(=O)OC)C1CC1

{"conformer": "1", "shape": "C1-O2-C3-C4 70°; O2-C3-C4-C5 -123°; C4-C5-C6-O7 -1°; C5-C6-O8-C9 -180°; C3-C4-C10-C11 -57°", "delta_e_kj_per_mol": 0.0}
{"conformer": "2", "shape": "C1-O2-C3-C4 68°; O2-C3-C4-C5 -107°; C4-C5-C6-O7 0°; C5-C6-O8-C9 180°; C3-C4-C10-C11 49°", "delta_e_kj_per_mol": 0.4}
{"conformer": "3", "shape": "C1-O2-C3-C4 177°; O2-C3-C4-C5 -12°; C4-C5-C6-O7 -4°; C5-C6-O8-C9 180°; C3-C4-C10-C11 -56°", "delta_e_kj_per_mol": 0.7}
{"conformer": "4", "shape": "C1-O2-C3-C4 89°; O2-C3-C4-C5 -1°; C4-C5-C6-O7 -1°; C5-C6-O8-C9 180°; C3-C4-C10-C11 12°", "delta_e_kj_per_mol": 4.7}
{"conformer": "5", "shape": "C1-O2-C3-C4 174°; O2-C3-C4-C5 123°; C4-C5-C6-O7 14°; C5-C6-O8-C9 -179°; C3-C4-C10-C11 -45°", "delta_e_kj_per_mol": 14.4}

### COC/C(=C\C(=O)OC)C1CC1

{"conformer": "1", "shape": "C1-O2-C3-C4 -180°; O2-C3-C4-C5 -169°; C4-C5-C6-O7 -4°; C5-C6-O8-C9 179°; C3-C4-C10-C11 96°", "delta_e_kj_per_mol": 0.0}
{"conformer": "2", "shape": "C1-O2-C3-C4 -71°; O2-C3-C4-C5 139°; C4-C5-C6-O7 8°; C5-C6-O8-C9 -180°; C3-C4-C10-C11 -145°", "delta_e_kj_per_mol": 0.0}
{"conformer": "3", "shape": "C1-O2-C3-C4 179°; O2-C3-C4-C5 -163°; C4-C5-C6-O7 -9°; C5-C6-O8-C9 180°; C3-C4-C10-C11 91°", "delta_e_kj_per_mol": 0.0}
{"conformer": "4", "shape": "C1-O2-C3-C4 -178°; O2-C3-C4-C5 180°; C4-C5-C6-O7 -1°; C5-C6-O8-C9 -180°; C3-C4-C10-C11 143°", "delta_e_kj_per_mol": 0.8}
{"conformer": "5", "shape": "C1-O2-C3-C4 77°; O2-C3-C4-C5 -116°; C4-C5-C6-O7 4°; C5-C6-O8-C9 -180°; C3-C4-C10-C11 94°", "delta_e_kj_per_mol": 1.1}

### COC/C(=C\C(C)(C)C)C1CC1

{"conformer": "1", "shape": "C1-O2-C3-C4 70°; O2-C3-C4-C5 -132°; C4-C5-C6-C7 -58°; C3-C4-C10-C11 153°", "delta_e_kj_per_mol": 0.0}
{"conformer": "2", "shape": "C1-O2-C3-C4 -176°; O2-C3-C4-C5 -115°; C4-C5-C6-C7 -65°; C3-C4-C10-C11 81°", "delta_e_kj_per_mol": 0.4}
{"conformer": "3", "shape": "C1-O2-C3-C4 179°; O2-C3-C4-C5 64°; C4-C5-C6-C7 27°; C3-C4-C10-C11 -155°", "delta_e_kj_per_mol": 2.0}
{"conformer": "4", "shape": "C1-O2-C3-C4 -66°; O2-C3-C4-C5 -56°; C4-C5-C6-C7 -34°; C3-C4-C10-C11 -84°", "delta_e_kj_per_mol": 3.0}